Calculated reaction enthalpies from bond strengths (isolated molecules, 298.15 K, bond dissociation enthalpies in kcal/mol, ±0.6 kcal/mol)

OB(O)C(Cl)CCOC(F)(F)F + CCl (chloromethane) -> C (methane) + OB(O)C(Cl)C(Cl)COC(F)(F)F; broken H-C in OB(O)C(Cl)CCOC(F)(F)F 101.1, C-Cl in CCl (chloromethane) 83.6; formed H-C in C (methane) 104.7, C-Cl in OB(O)C(Cl)C(Cl)COC(F)(F)F 81.1; ΔH 184.7 - 185.8 = -1.1 kcal/mol

CN(C)c1cccc(NC(=O)CC(N)=O)c1 + OO (hydrogen peroxide) -> CN(C)c1cccc(O)c1 + NC(=O)CC(=O)NO; broken C-N in CN(C)c1cccc(NC(=O)CC(N)=O)c1 113.1, O-O in OO (hydrogen peroxide) 50.1; formed C-O in CN(C)c1cccc(O)c1 111.4, N-O in NC(=O)CC(=O)NO 72.1; ΔH 163.2 - 183.5 = -20.3 kcal/mol

C=COC(O)C=C + OO (hydrogen peroxide) -> O (water) + C=CC(O)OC=CO; broken H-C in C=COC(O)C=C 113.6, O-O in OO (hydrogen peroxide) 50.1; formed H-O in O (water) 118.6, C-O in C=CC(O)OC=CO 110.3; ΔH 163.7 - 228.9 = -65.2 kcal/mol